# Calculated conformers (isolated molecules, atoms numbered as in the SMILES, hydrogens last, machine-learned potential, ±0.1 kcal/mol)

## CN(C)/C=C(/C(F)F)C1CC1

| conformer | shape | relative energy (kcal/mol) |
| --- | --- | --- |
| 1 | C1-N2-C4-C5 -179°; C4-C5-C6-F7 117°; C4-C5-C9-C10 113° | 0.00 |
| 2 | C1-N2-C4-C5 9°; C4-C5-C6-F7 -8°; C4-C5-C9-C10 124° | 0.69 |
| 3 | C1-N2-C4-C5 -43°; C4-C5-C6-F7 97°; C4-C5-C9-C10 -118° | 0.99 |
| 4 | C1-N2-C4-C5 -19°; C4-C5-C6-F7 16°; C4-C5-C9-C10 150° | 1.18 |

## CN(C)/C=C(\C(F)F)C1CC1

| conformer | shape | relative energy (kcal/mol) |
| --- | --- | --- |
| 1 | C1-N2-C4-C5 -74°; C4-C5-C6-F7 -139°; C4-C5-C9-C10 -97° | 0.00 |
| 2 | C1-N2-C4-C5 -78°; C4-C5-C6-F7 -138°; C4-C5-C9-C10 28° | 0.37 |
| 3 | C1-N2-C4-C5 3°; C4-C5-C6-F7 74°; C4-C5-C9-C10 -107° | 0.87 |
| 4 | C1-N2-C4-C5 -33°; C4-C5-C6-F7 -138°; C4-C5-C9-C10 -104° | 1.01 |

## N#Cc1cscc1S

| conformer | shape | relative energy (kcal/mol) |
| --- | --- | --- |
| 1 | C6-C7-S8-H11 -178° | 0.00 |
| 2 | C6-C7-S8-H11 1° | 1.26 |

## O=C(OCCc1ccccc1)[C@H](O)C1CC1

| conformer | shape | relative energy (kcal/mol) |
| --- | --- | --- |
| 1 | O1-C2-O3-C4 3°; C2-O3-C4-C5 81°; O3-C4-C5-C6 180°; C4-C5-C6-C7 -93°; O1-C2-C12-O13 8°; hydrogen bond O13-H···O1 2.03 Å | 0.00 |
| 2 | O1-C2-O3-C4 0°; C2-O3-C4-C5 177°; O3-C4-C5-C6 178°; C4-C5-C6-C7 -90°; O1-C2-C12-O13 6°; hydrogen bond O13-H···O1 2.03 Å | 0.61 |
| 3 | O1-C2-O3-C4 0°; C2-O3-C4-C5 176°; O3-C4-C5-C6 64°; C4-C5-C6-C7 -91°; O1-C2-C12-O13 2°; hydrogen bond O13-H···O1 2.03 Å | 0.63 |
| 4 | O1-C2-O3-C4 3°; C2-O3-C4-C5 -178°; O3-C4-C5-C6 -179°; C4-C5-C6-C7 -84°; O1-C2-C12-O13 17°; hydrogen bond O13-H···O1 2.08 Å | 1.56 |
| 5 | O1-C2-O3-C4 0°; C2-O3-C4-C5 -81°; O3-C4-C5-C6 -56°; C4-C5-C6-C7 101°; O1-C2-C12-O13 -169° | 2.01 |